Heats of reaction (calculated, isolated molecules, 298.15 K, machine-learned potential, ±0.03 eV)

reaction: reaction enthalpy (eV); ΔG (eV)
COc1ccncc1SC + chlorine (ClCl) ⇌ COc1c(Cl)cncc1SC + hydrogen chloride (Cl): -1.063; -1.057
COc1ccncc1SC + chlorine (ClCl) ⇌ COc1ccncc1SCCl + hydrogen chloride (Cl): -1.164; -1.136
COc1ccncc1SC + hydrogen peroxide (OO) ⇌ COc1ccncc1S(C)=O + water (O): -2.176; -2.115
COc1ccncc1SC + nitric acid (O[N+](=O)[O-]) ⇌ COc1ccnc([N+](=O)[O-])c1SC + water (O): -1.094; -1.057
COc1cnccc1-c1ccccc1 + nitric acid (O[N+](=O)[O-]) ⇌ COc1c(-c2ccccc2)ccnc1[N+](=O)[O-] + water (O): -1.112; -1.062
COc1cnccc1-c1ccccc1 + chlorine (ClCl) ⇌ COc1cnc(Cl)cc1-c1ccccc1 + hydrogen chloride (Cl): -1.327; -1.305
COc1cnccc1-c1ccccc1 + nitric acid (O[N+](=O)[O-]) ⇌ COc1cncc([N+](=O)[O-])c1-c1ccccc1 + water (O): -1.061; -1.009
COc1cnccc1-c1ccccc1 + chlorine (ClCl) ⇌ ClCOc1cnccc1-c1ccccc1 + hydrogen chloride (Cl): -1.277; -1.245
COc1cnccc1Br + chlorine (ClCl) ⇌ ClCOc1cnccc1Br + hydrogen chloride (Cl): -1.264; -1.234
COc1cnccc1Br + chlorine (ClCl) ⇌ COc1cnc(Cl)cc1Br + hydrogen chloride (Cl): -1.293; -1.273
COc1cnccc1Br + chlorine (ClCl) ⇌ COc1cncc(Cl)c1Br + hydrogen chloride (Cl): -1.161; -1.137
COc1cnccc1Br + nitric acid (O[N+](=O)[O-]) ⇌ COc1c(Br)ccnc1[N+](=O)[O-] + water (O): -1.014; -0.969
COc1cnccc1C + chlorine (ClCl) ⇌ COc1cncc(Cl)c1C + hydrogen chloride (Cl): -1.238; -1.231
COc1cnccc1C + nitric acid (O[N+](=O)[O-]) ⇌ COc1cnc([N+](=O)[O-])cc1C + water (O): -1.305; -1.247
COc1cnccc1C + nitric acid (O[N+](=O)[O-]) ⇌ COc1cncc([N+](=O)[O-])c1C + water (O): -1.126; -1.067
COc1cnccc1C + chlorine (ClCl) ⇌ COc1c(C)ccnc1Cl + hydrogen chloride (Cl): -1.202; -1.203
COc1cnccc1C(C)C + chlorine (ClCl) ⇌ COc1cnccc1C(C)(C)Cl + hydrogen chloride (Cl): -1.273; -1.227
COc1cnccc1C(C)C + chlorine (ClCl) ⇌ COc1c(C(C)C)ccnc1Cl + hydrogen chloride (Cl): -1.214; -1.209
COc1cnccc1C(C)C + methane (C) ⇌ ethane (CC) + CCc1ccncc1OC: 0.150; 0.094
COc1cnccc1C(C)C + nitric acid (O[N+](=O)[O-]) ⇌ COc1cnc([N+](=O)[O-])cc1C(C)C + water (O): -1.316; -1.257
COc1cnccc1C=O + methane (C) ⇌ formaldehyde (C=O) + COc1cnccc1C: 0.376; 0.320
COc1cnccc1C=O + hydrogen peroxide (OO) ⇌ COc1cnccc1C(=O)O + water (O): -3.720; -3.647
COc1cnccc1C=O + hydroxylamine (NO) ⇌ COc1cnccc1C=NO + water (O): -0.613; -0.561
COc1cnccc1C=O + hydrogen cyanide (C#N) ⇌ COc1cnccc1C(O)C#N: -0.522; -0.028